## Electron affinities of radicals, calculated (gas phase, 298.15 K, ±0.5 kcal/mol)

radical: anion | electron affinity (kcal/mol)
CCCC[C](C)C(=O)O: CCCC[C-](C)C(=O)O | 37.2
CCCCC(C)C([O])=O: CCCCC(C)C(=O)[O-] | 78.9